Tautomeric equilibria (calculated, isolated molecules, 298.15 K, machine-learned potential, ±2 kJ/mol)

tautomer A	tautomer B	ΔH (A to B) (kJ/mol)	ΔG (A to B) (kJ/mol)
CC(C)(C)COC(=O)C(N)F	CC(C)(C)COC(O)C(=N)F	73.5	73.8
CC(C)(C)COC(=O)C(N)F	CC(C)(C)COC(O)=C(N)F	131.5	129.4
CC(C)(C)COC(=O)C(N)N	CC(C)(C)COC(O)C(=N)N	33.9	35.9
CC(C)(C)COC(=O)C(N)N	CC(C)(C)COC(O)=C(N)N	96.1	96.6
CC(C)(C)COC(=O)C(N)O	CC(C)(C)COC(O)=C(N)O	111.9	110.4
CC(C)(C)COC(=O)C(N)O	CC(C)(C)COC(O)C(=N)O	45.9	46.7
CC(C)(C)COC(=O)C(N)O	CC(C)(C)COC(O)C(N)=O	-8.8	-9.2
CC(C)(C)COC(=O)C(N)[N+](=O)[O-]	CC(C)(C)COC(=O)C(N)=[N+]([O-])O	24.3	26.4
CC(C)(C)COC(=O)C(N)[N+](=O)[O-]	CC(C)(C)COC(O)C(=N)[N+](=O)[O-]	97.7	97.0
CC(C)C(N)C(=O)OCBr	CC(C)=C(N)C(O)OCBr	77.9	76.0
CC(C)C(N)C(=O)OCBr	CC(C)C(=N)C(O)OCBr	60.2	62.5
CC(C)C(N)C(=O)OCBr	CC(C)C(N)=C(O)OCBr	86.2	86.5
CC(C)C(N)C(=O)OCC(=O)O	CC(C)C(=N)C(O)OC=C(O)O	169.7	171.9
CC(C)C(N)C(=O)OCC(=O)O	CC(C)C(N)=C(O)OC=C(O)O	200.0	199.9
CC(C)C(N)C(=O)OCC(=O)O	CC(C)C(N)C(=O)OC=C(O)O	112.7	114.2
CC(C)C(N)C(=O)OCC(=O)O	CC(C)=C(N)C(O)OCC(=O)O	92.4	89.4
CC(C)C(N)C(=O)OCC(C)(C)C	CC(C)=C(N)C(O)OCC(C)(C)C	94.1	89.9
CC(C)C(N)C(=O)OCC(C)(C)C	CC(C)C(N)=C(O)OCC(C)(C)C	108.2	106.0
CC(C)C(N)C(=O)OCC(C)(C)C	CC(C)C(=N)C(O)OCC(C)(C)C	78.2	77.9
CC(C)C(N)C(=O)OCC(F)(F)F	CC(C)C(=N)C(O)OCC(F)(F)F	72.8	73.9
CC(C)C(N)C(=O)OCC(F)(F)F	CC(C)=C(N)C(O)OCC(F)(F)F	87.4	84.6
CC(C)C(N)C(=O)OCC(F)(F)F	CC(C)C(N)=C(O)OCC(F)(F)F	96.1	96.0
CC(C)C(N)C(=O)OCC(N)=O	CC(C)=C(N)C(O)OC=C(N)O	192.7	188.2
CC(C)C(N)C(=O)OCC(N)=O	CC(C)C(N)C(=O)OC=C(N)O	106.5	103.3
CC(C)C(N)C(=O)OCC(N)=O	CC(C)C(=N)C(O)OC=C(N)O	168.3	168.1
CC(C)C(N)C(=O)OCC(N)=O	CC(C)=C(N)C(O)OCC(=N)O	136.7	134.1
CC(C)C(N)C(=O)OCC1CC1	CC(C)C(=N)C(O)OCC1CC1	80.0	79.7
CC(C)C(N)C(=O)OCC1CC1	CC(C)C(N)=C(O)OCC1CC1	109.7	107.3
CC(C)C(N)C(=O)OCC1CC1	CC(C)=C(N)C(O)OCC1CC1	93.8	92.1
CC(C)C(N)C(=O)OCCc1ccccc1	CC(C)C(=N)C(O)OCCc1ccccc1	73.3	74.5
CC(C)C(N)C(=O)OCCc1ccccc1	CC(C)=C(N)C(O)OCCc1ccccc1	94.8	91.4
CC(C)C(N)C(=O)OCCc1ccccc1	CC(C)C(N)=C(O)OCCc1ccccc1	106.4	104.4
CC(C)C(N)C(=O)OCCl	CC(C)=C(N)C(O)OCCl	75.0	72.3
CC(C)C(N)C(=O)OCCl	CC(C)C(N)=C(O)OCCl	83.3	82.8
CC(C)C(N)C(=O)OCCl	CC(C)C(=N)C(O)OCCl	61.5	63.0